**Bonds broken and formed (computed, gas phase, 298.15 K, bond dissociation enthalpies in kJ/mol, from a machine-learned potential, ±1.9 kJ/mol)**

O=CCC=NCCl + water, O -> O=C(O)CC=NCCl + hydrogen, [H][H]
Broken: C-H in O=CCC=NCCl 375.2, O-H in water, O 496.4
Formed: C-O in O=C(O)CC=NCCl 459.2, H-H in hydrogen, [H][H] 435.4
ΔH = 871.6 - 894.6 = -23.0 kJ/mol

COC(=O)C(C)N + hydrogen chloride, Cl -> COC(=O)C(N)Cl + methane, C
Broken: C-C in COC(=O)C(C)N 298.0, Cl-H in hydrogen chloride, Cl 431.1
Formed: C-Cl in COC(=O)C(N)Cl 279.8, C-H in methane, C 438.0
ΔH = 729.1 - 717.8 = 11.3 kJ/mol

CC(=O)CCCS + ammonia, N -> acetamide, CC(N)=O + CCCS
Broken: C-C in CC(=O)CCCS 353.4, N-H in ammonia, N 448.6
Formed: C-N in acetamide, CC(N)=O 410.2, C-H in CCCS 424.3
ΔH = 802.0 - 834.5 = -32.5 kJ/mol

CCc1cnccn1 + chloromethane, CCl -> CCCc1cnccn1 + hydrogen chloride, Cl
Broken: C-H in CCc1cnccn1 428.0, C-Cl in chloromethane, CCl 349.7
Formed: C-C in CCCc1cnccn1 378.7, H-Cl in hydrogen chloride, Cl 431.1
ΔH = 777.7 - 809.8 = -32.1 kJ/mol

C=Cc1ccn[nH]1 + ammonia, N -> C=CN + c1cn[nH]c1
Broken: C-C in C=Cc1ccn[nH]1 517.6, N-H in ammonia, N 448.6
Formed: C-N in C=CN 427.3, C-H in c1cn[nH]c1 500.7
ΔH = 966.2 - 928.0 = 38.2 kJ/mol

C=CC1CC1CC(=O)O + chlorine, ClCl -> C=CC1C(Cl)C1CC(=O)O + hydrogen chloride, Cl
Broken: C-H in C=CC1CC1CC(=O)O 454.0, Cl-Cl in chlorine, ClCl 242.0
Formed: C-Cl in C=CC1C(Cl)C1CC(=O)O 382.5, H-Cl in hydrogen chloride, Cl 431.1
ΔH = 696.0 - 813.6 = -117.6 kJ/mol

C=NOC(=O)COC + hydrogen peroxide, OO -> COCC(=O)ON=CO + water, O
Broken: C-H in C=NOC(=O)COC 439.6, O-O in hydrogen peroxide, OO 209.5
Formed: C-O in COCC(=O)ON=CO 468.3, H-O in water, O 496.4
ΔH = 649.1 - 964.7 = -315.6 kJ/mol